## Effects of one substituent (calculated, gas phase, 298.15 K, ±0.5 kcal/mol)

### Bond dissociation enthalpy

| substituent | molecule | product | bond dissociation enthalpy (kcal/mol) |
| --- | --- | --- | --- |
| cyano | CS(=O)(=O)CNC(=O)c1cccc(C#N)c1 | [CH2]S(C)(=O)=O + N#Cc1cccc(C([NH])=O)c1 | 97.9 |
| trifluoromethyl | CS(=O)(=O)CNC(=O)c1cccc(C(F)(F)F)c1 | [CH2]S(C)(=O)=O + [NH]C(=O)c1cccc(C(F)(F)F)c1 | 98.0 |
| acetyl | CC(=O)c1cccc(C(=O)NCS(C)(=O)=O)c1 | CC(=O)c1cccc(C([NH])=O)c1 + [CH2]S(C)(=O)=O | 98.0 |
| chloro | CS(=O)(=O)CNC(=O)c1cccc(Cl)c1 | [CH2]S(C)(=O)=O + [NH]C(=O)c1cccc(Cl)c1 | 98.1 |
| nitro | CS(=O)(=O)CNC(=O)c1cccc([N+](=O)[O-])c1 | [CH2]S(C)(=O)=O + [NH]C(=O)c1cccc([N+](=O)[O-])c1 | 98.1 |
| bromo | CS(=O)(=O)CNC(=O)c1cccc(Br)c1 | [CH2]S(C)(=O)=O + [NH]C(=O)c1cccc(Br)c1 | 98.2 |
| fluoro | CS(=O)(=O)CNC(=O)c1cccc(F)c1 | [CH2]S(C)(=O)=O + [NH]C(=O)c1cccc(F)c1 | 98.2 |
| formyl | CS(=O)(=O)CNC(=O)c1cccc(C=O)c1 | [CH2]S(C)(=O)=O + [NH]C(=O)c1cccc(C=O)c1 | 98.2 |
| ethynyl | C#Cc1cccc(C(=O)NCS(C)(=O)=O)c1 | C#Cc1cccc(C([NH])=O)c1 + [CH2]S(C)(=O)=O | 98.2 |
| H | CS(=O)(=O)CNC(=O)c1ccccc1 | [CH2]S(C)(=O)=O + [NH]C(=O)c1ccccc1 | 98.2 |
| carbamoyl | CS(=O)(=O)CNC(=O)c1cccc(C(N)=O)c1 | [CH2]S(C)(=O)=O + [NH]C(=O)c1cccc(C(N)=O)c1 | 98.2 |
| methylsulfonyl | CS(=O)(=O)CNC(=O)c1cccc(S(C)(=O)=O)c1 | [CH2]S(C)(=O)=O + CS(=O)(=O)c1cccc(C([NH])=O)c1 | 98.2 |
| mercapto | CS(=O)(=O)CNC(=O)c1cccc(S)c1 | [CH2]S(C)(=O)=O + [NH]C(=O)c1cccc(S)c1 | 98.2 |
| hydroxymethyl | CS(=O)(=O)CNC(=O)c1cccc(CO)c1 | [CH2]S(C)(=O)=O + [NH]C(=O)c1cccc(CO)c1 | 98.2 |
| tert-butyl | CC(C)(C)c1cccc(C(=O)NCS(C)(=O)=O)c1 | CC(C)(C)c1cccc(C([NH])=O)c1 + [CH2]S(C)(=O)=O | 98.3 |
| vinyl | C=Cc1cccc(C(=O)NCS(C)(=O)=O)c1 | C=Cc1cccc(C([NH])=O)c1 + [CH2]S(C)(=O)=O | 98.3 |
| isopropyl | CC(C)c1cccc(C(=O)NCS(C)(=O)=O)c1 | CC(C)c1cccc(C([NH])=O)c1 + [CH2]S(C)(=O)=O | 98.3 |
| methylthio | CSc1cccc(C(=O)NCS(C)(=O)=O)c1 | CSc1cccc(C([NH])=O)c1 + [CH2]S(C)(=O)=O | 98.3 |
| ethyl | CCc1cccc(C(=O)NCS(C)(=O)=O)c1 | CCc1cccc(C([NH])=O)c1 + [CH2]S(C)(=O)=O | 98.3 |
| methyl | Cc1cccc(C(=O)NCS(C)(=O)=O)c1 | Cc1cccc(C([NH])=O)c1 + [CH2]S(C)(=O)=O | 98.3 |
| methoxycarbonyl | COC(=O)c1cccc(C(=O)NCS(C)(=O)=O)c1 | COC(=O)c1cccc(C([NH])=O)c1 + [CH2]S(C)(=O)=O | 98.3 |
| methoxy | COc1cccc(C(=O)NCS(C)(=O)=O)c1 | COc1cccc(C([NH])=O)c1 + [CH2]S(C)(=O)=O | 98.3 |
| hydroxy | CS(=O)(=O)CNC(=O)c1cccc(O)c1 | [CH2]S(C)(=O)=O + [NH]C(=O)c1cccc(O)c1 | 98.4 |
| carboxy | CS(=O)(=O)CNC(=O)c1cccc(C(=O)O)c1 | [CH2]S(C)(=O)=O + [NH]C(=O)c1cccc(C(=O)O)c1 | 98.4 |
| acetoxy | CC(=O)Oc1cccc(C(=O)NCS(C)(=O)=O)c1 | CC(=O)Oc1cccc(C([NH])=O)c1 + [CH2]S(C)(=O)=O | 98.5 |
| cyclopropyl | CS(=O)(=O)CNC(=O)c1cccc(C2CC2)c1 | [CH2]S(C)(=O)=O + [NH]C(=O)c1cccc(C2CC2)c1 | 98.5 |
| amino | CS(=O)(=O)CNC(=O)c1cccc(N)c1 | [CH2]S(C)(=O)=O + [NH]C(=O)c1cccc(N)c1 | 98.5 |
| dimethylamino | CN(C)c1cccc(C(=O)NCS(C)(=O)=O)c1 | CN(C)c1cccc(C([NH])=O)c1 + [CH2]S(C)(=O)=O | 98.6 |
| aminomethyl | CS(=O)(=O)CNC(=O)c1cccc(CN)c1 | [CH2]S(C)(=O)=O + [NH]C(=O)c1cccc(CN)c1 | 98.6 |
| acetamido | CC(=O)Nc1cccc(C(=O)NCS(C)(=O)=O)c1 | CC(=O)Nc1cccc(C([NH])=O)c1 + [CH2]S(C)(=O)=O | 98.6 |

### Hydration of the carbonyl group with O

| substituent | molecule | product | reaction enthalpy (kcal/mol) |
| --- | --- | --- | --- |
| carbamoyl | NC(=O)CC(=O)CF | NC(=O)CC(O)(O)CF | -10.8 |
| aminomethyl | NCCC(=O)CF | NCCC(O)(O)CF | -10.6 |
| carboxy | O=C(O)CC(=O)CF | O=C(O)CC(O)(O)CF | -10.4 |
| fluoro | O=C(CF)CF | OC(O)(CF)CF | -9.9 |
| phenoxy | O=C(CF)COc1ccccc1 | OC(O)(CF)COc1ccccc1 | -9.9 |
| methoxy | COCC(=O)CF | COCC(O)(O)CF | -9.9 |
| acetoxy | CC(=O)OCC(=O)CF | CC(=O)OCC(O)(O)CF | -8.9 |
| isopropenyl | C=C(C)CC(=O)CF | C=C(C)CC(O)(O)CF | -8.6 |
| 4-methoxyphenyl | COc1ccc(CC(=O)CF)cc1 | COc1ccc(CC(O)(O)CF)cc1 | -8.6 |
| trifluoromethyl | O=C(CF)CC(F)(F)F | OC(O)(CF)CC(F)(F)F | -8.1 |
| phenyl | O=C(CF)Cc1ccccc1 | OC(O)(CF)Cc1ccccc1 | -8.0 |
| hydroxy | O=C(CO)CF | OCC(O)(O)CF | -7.7 |
| H | CC(=O)CF | CC(O)(O)CF | -7.1 |
| methyl | CCC(=O)CF | CCC(O)(O)CF | -6.4 |
| isopropyl | CC(C)CC(=O)CF | CC(C)CC(O)(O)CF | -5.1 |
| tert-butyl | CC(C)(C)CC(=O)CF | CC(C)(C)CC(O)(O)CF | -4.2 |

### Hydrogenation of the C=O bond with [H][H]

| substituent | molecule | product | reaction enthalpy (kcal/mol) |
| --- | --- | --- | --- |
| nitro | CC(C)CC(CC=O)[N+](=O)[O-] | CC(C)CC(CCO)[N+](=O)[O-] | -20.1 |
| amino | CC(C)CC(N)CC=O | CC(C)CC(N)CCO | -18.0 |
| 4-fluorophenyl | CC(C)CC(CC=O)c1ccc(F)cc1 | CC(C)CC(CCO)c1ccc(F)cc1 | -17.1 |
| benzyl | CC(C)CC(CC=O)Cc1ccccc1 | CC(C)CC(CCO)Cc1ccccc1 | -16.1 |
| H | CC(C)CCCC=O | CC(C)CCCCO | -16.1 |
| methyl | CC(C)CC(C)CC=O | CC(C)CC(C)CCO | -15.9 |